Bonds broken and formed (computed, gas phase, 298.15 K, bond dissociation enthalpies in kJ/mol, ±2 kJ/mol)

C=CCC(O)CS(C)(=O)=O + OO (hydrogen peroxide) -> C=CC(O)C(O)CS(C)(=O)=O + O (water): ΔH -274 kJ/mol
  broken: C-H in C=CCC(O)CS(C)(=O)=O 364, O-O in OO (hydrogen peroxide) 210
  formed: C-O in C=CC(O)C(O)CS(C)(=O)=O 352, H-O in O (water) 496